Geometry, calculated (gas phase, Å, at the energy minimum):

24
C8H14OS
H -0.2745 -3.1612 -0.3475
H 1.3944 -3.4941 -0.8149
H 1.0570 1.2894 -1.6399
C 0.5894 0.3334 1.0642
C -1.8200 1.2944 1.3341
C 0.2824 -0.9577 1.1954
H -2.3780 1.9179 2.0152
H 1.5944 0.5932 0.7441
H 2.2065 -1.6845 0.6415
H 0.1916 2.7071 -2.2965
O 0.6660 -1.7787 -1.5716
C 0.1887 1.6237 -2.2030
H -2.2131 0.2974 1.2015
H -1.3487 3.0155 0.0223
S -1.3308 1.0604 -1.4128
C -0.3337 1.4700 1.2599
C 1.1973 -2.0691 0.7947
H 0.0691 2.2898 1.8413
H 1.2383 -2.8401 1.5677
C 0.7095 -2.7065 -0.5063
H 0.0393 -1.0840 -1.3318
H -0.7148 -1.2388 1.5203
H 0.2152 1.1775 -3.1944
C -1.2251 1.9450 0.1165
SMILES: CS[C@H]1C[C@H]1/C=C/CCO

24
C8H14OS
H -0.0502 1.7692 -3.0132
C 1.1169 0.1530 -0.3444
C 0.4442 0.0353 2.1682
C 0.7556 0.3787 -1.6147
H 2.4598 0.8943 1.9198
C 1.4167 1.1622 2.0076
H -0.4411 0.2376 2.7562
S 1.1009 -1.5970 2.3637
H -2.4191 1.1812 -2.6635
H 1.2750 -0.1760 -2.3882
C 0.5275 0.7877 0.8469
C -0.1832 -2.5375 1.5201
C -1.6357 0.5125 -2.3122
H -0.3177 1.4369 0.6722
H 0.0586 -3.5911 1.6401
H -0.2006 -2.2957 0.4588
H -1.1568 -2.3439 1.9645
H -1.4764 -0.2543 -3.0774
H 1.2176 2.0856 2.5293
H -0.5366 2.0766 -1.3515
H 1.9169 -0.5522 -0.1504
C -0.3430 1.2881 -2.0781
H -1.4042 -0.5814 -0.7374
O -2.1249 -0.0698 -1.1166
SMILES: CS[C@H]1C[C@H]1/C=C\CCO

22
C7H13NS
C -1.9761 1.5880 0.3746
C -0.4967 1.6081 0.6221
S 2.4414 -1.5564 -0.3812
C 1.9594 -0.8419 -1.9635
N -2.3827 2.2026 -0.8932
H -2.4906 2.1247 1.1731
H -1.1370 -1.0694 0.6346
H 0.0352 -2.5837 2.2256
H 2.8712 -0.5322 -2.4688
H 0.3397 -2.7662 -0.2407
H 1.3706 0.7343 0.9316
C -0.0901 -0.8635 0.8012
H 1.4310 -1.4099 2.3106
C 0.3115 0.5540 0.7874
H -2.1300 3.1826 -0.8966
H -0.0447 2.5953 0.6421
H -2.3604 0.5703 0.3906
H 1.4447 -1.5772 -2.5781
C 0.6160 -1.8198 1.7316
C 0.8352 -1.9420 0.2554
H 1.3209 0.0247 -1.8040
H -1.8683 1.7775 -1.6545
SMILES: CS[C@H]1C[C@H]1/C=C\CN